Computed reaction enthalpies from bond strengths (gas phase, 298.15 K, bond dissociation enthalpies in kJ/mol, ±2 kJ/mol)

NCNc1cccc(S)c1 + ClCl -> Cl + NCNc1cccc(S)c1Cl
Broken: H-C in NCNc1cccc(S)c1 469.6, Cl-Cl in ClCl 242.0
Formed: H-Cl in Cl 431.1, C-Cl in NCNc1cccc(S)c1Cl 406.6
ΔH = 711.6 - 837.7 = -126.1 kJ/mol